## Computed bonds broken and formed (isolated molecules, 298.15 K, bond dissociation enthalpies in kJ/mol, ±1.9 kJ/mol)

C=CC=NC(C)C + water (O) → C=CC=NC(C)O + methane (C)
Broken: C-C in C=CC=NC(C)C 296, O-H in water (O) 496
Formed: C-O in C=CC=NC(C)O 332, C-H in methane (C) 438
ΔH = 792 - 770 = 22 kJ/mol

C=CC=NCC + hydrogen peroxide (OO) → CCN=CC=CO + water (O)
Broken: C-H in C=CC=NCC 467, O-O in hydrogen peroxide (OO) 210
Formed: C-O in CCN=CC=CO 497, H-O in water (O) 496
ΔH = 677 - 993 = -316 kJ/mol

C=CC=NCC=C + hydrogen bromide (Br) → C=CC=NCBr + ethylene (C=C)
Broken: C-C in C=CC=NCC=C 347, Br-H in hydrogen bromide (Br) 365
Formed: C-Br in C=CC=NCBr 219, C-H in ethylene (C=C) 462
ΔH = 712 - 681 = 31 kJ/mol